# Computed conformers of CCO[C@]12CCC[C@]1(N)CCN[C@@H]2Sc1ccc(C(N)=O)cc1 (isolated molecules, atoms numbered as in the SMILES, hydrogens last, machine-learned potential, ±0.1 kcal/mol)

conformer: shape | relative energy (kcal/mol)
- 1: C1-C2-O3-C4 169°; C2-O3-C4-C5 -81°; C7-C8-N9-H35 37°; N12-C13-S14-C15 91°; C13-S14-C15-C16 -15°; O3 on C4 axial; C5 on C4 equatorial; C7 on C8 equatorial; N9 on C8 axial; S14 on C13 equatorial | 0.00
- 2: C1-C2-O3-C4 169°; C2-O3-C4-C5 -79°; C7-C8-N9-H35 -47°; N12-C13-S14-C15 97°; C13-S14-C15-C16 -27°; O3 on C4 axial; C5 on C4 equatorial; C7 on C8 equatorial; N9 on C8 axial; S14 on C13 equatorial | 0.91
- 3: C1-C2-O3-C4 -167°; C2-O3-C4-C5 -33°; C7-C8-N9-H35 -53°; N12-C13-S14-C15 162°; C13-S14-C15-C16 -53°; O3 on C4 axial; C5 on C4 equatorial; C7 on C8 equatorial; N9 on C8 axial; S14 on C13 equatorial | 1.91
- 4: C1-C2-O3-C4 165°; C2-O3-C4-C5 -79°; C7-C8-N9-H35 50°; N12-C13-S14-C15 76°; C13-S14-C15-C16 -109°; O3 on C4 axial; C5 on C4 equatorial; C7 on C8 equatorial; N9 on C8 axial; S14 on C13 equatorial | 2.04
- 5: C1-C2-O3-C4 178°; C2-O3-C4-C5 -30°; C7-C8-N9-H35 -168°; N12-C13-S14-C15 -47°; C13-S14-C15-C16 -178°; O3 on C4 axial; C5 on C4 equatorial; C7 on C8 equatorial; N9 on C8 axial; S14 on C13 equatorial | 2.17